Computed reaction energies (gas phase, 298.15 K, from a machine-learned potential, ±0.04 eV):

reaction,ΔH (eV)
O=C(OCF)c1cccc(C(F)(F)F)c1 + O[N+](=O)[O-] -> O=C(OCF)c1ccc([N+](=O)[O-])c(C(F)(F)F)c1 + O,-0.893
O=C(OCF)c1cccc(CO)c1 + C -> CO + Cc1cccc(C(=O)OCF)c1,0.179